Computed geometry (gas phase, Å, at the energy minimum):

38
C11H19BO6S
H 2.1662 3.5218 -0.1215
O 0.1776 -2.1378 0.6498
C -1.5337 0.2125 2.0656
C 0.2332 0.7990 0.4484
B 0.6313 2.2788 0.0177
S -0.6135 2.5614 3.0893
O -1.9502 -0.2634 -0.2421
H -3.0425 -0.1663 -1.9418
H 0.4902 1.2317 -2.2249
C 0.6920 -1.6264 -0.3159
H -0.1958 0.3045 3.7918
H -1.7807 1.6349 0.4660
C -0.3350 0.7740 2.8212
H 1.4288 -3.9242 0.7820
H -2.4950 0.5329 2.4646
H 1.6955 1.1306 2.0774
H -2.1049 1.2941 -1.5936
H 0.5773 2.8186 3.6424
H -1.1640 -0.0378 -3.4888
C 0.4268 0.1534 -2.0643
H 0.0016 3.9800 -0.7689
C 1.1653 -3.7791 -1.0846
O 1.2739 -2.3607 -1.2861
H 1.1071 -0.5273 1.9567
H -0.9965 -1.4218 -2.4247
H 0.1069 -4.0177 -0.9837
H 1.9298 0.0164 -0.5670
C -0.9654 -0.3302 -2.4546
O 1.9030 -4.2175 -0.0026
O 1.9420 2.6411 0.1809
C 0.8465 -0.1454 -0.6098
H 1.5890 -4.2170 -1.9803
O -0.2995 3.0933 -0.5667
C -1.3185 0.6580 0.6235
C -2.0824 0.1998 -1.5765
C 0.8215 0.5187 1.8616
H -1.4824 -0.8756 2.0905
H 1.1544 -0.3071 -2.7308
SMILES: O=C(OCO)[C@H]1CCCO[C@H]2C[C@H](S)C[C@]21B(O)O